# Computed heats of reaction (isolated molecules, 298.15 K, machine-learned potential, ±0.04 eV)

| reaction | type | reaction enthalpy (eV) |
| --- | --- | --- |
| FC(F)Sc1nncc2c1CCCN2 + hydrogen peroxide, OO -> O=S(c1nncc2c1CCCN2)C(F)F + water, O | oxidation of the sulfur atom with hydrogen peroxide | -1.834 |
| FC(F)Sc1nncc2c1CCCN2 + chlorine, ClCl -> FC(F)Sc1nncc2c1C(Cl)CCN2 + hydrogen chloride, Cl | chlorination of a saturated carbon | -1.283 |
| FC(F)Sc1nncc2c1CCCN2 + chlorine, ClCl -> FC(F)Sc1nncc2c1CC(Cl)CN2 + hydrogen chloride, Cl | chlorination of a saturated carbon | -1.261 |
| FC(F)Sc1nncc2c1CCCN2 + chlorine, ClCl -> FC(F)Sc1nnc(Cl)c2c1CCCN2 + hydrogen chloride, Cl | chlorination of the aromatic ring | -1.345 |
| FC(F)Sc1nnsn1 + hydrogen peroxide, OO -> O=S(c1nnsn1)C(F)F + water, O | oxidation of the sulfur atom with hydrogen peroxide | -1.690 |
| FC(F)Sc1nnsn1 + chlorine, ClCl -> FC(F)(Cl)Sc1nnsn1 + hydrogen chloride, Cl | chlorination of a saturated carbon | -1.075 |